## Bond strengths, calculated (isolated molecules, 298.15 K, some bonds left out, machine-learned potential, ±1.9 kJ/mol)

### ON=Cc1cncs1

bond: radicals formed, bond dissociation enthalpy (kJ/mol)
- N-O: [OH] + [N]=Cc1cncs1, 268
- O-H: [O]N=Cc1cncs1 + [H], 353
- C-H: ON=[C]c1cncs1 + [H], 441
- C-H: ON=Cc1cn[c]s1 + [H], 466
- C-H: ON=Cc1[c]ncs1 + [H], 478
- C-C: [CH]=NO + [c]1cncs1, 495

### ON=Cc1cnno1

- N-O: [OH] + [N]=Cc1cnno1, 274
- O-H: [O]N=Cc1cnno1 + [H], 352
- C-H: ON=[C]c1cnno1 + [H], 452
- C-H: ON=Cc1[c]nno1 + [H], 512

### ON=Cc1cnoc1

- N-O: [OH] + [N]=Cc1cnoc1, 270
- O-H: [O]N=Cc1cnoc1 + [H], 354
- C-H: ON=[C]c1cnoc1 + [H], 444
- C-H: ON=Cc1[c]noc1 + [H], 490
- C-H: ON=Cc1[c]onc1 + [H], 499
- C-C: [CH]=NO + [c]1cnoc1, 505

### ON=Cc1conc1O

- N-O: [OH] + [N]=Cc1conc1O, 274
- O-H: [O]N=Cc1conc1O + [H], 355
- O-H: [O]c1nocc1C=NO + [H], 390
- C-H: ON=[C]c1conc1O + [H], 446
- C-H: ON=Cc1[c]onc1O + [H], 494
- C-O: ON=Cc1[c]noc1 + [OH], 495
- C-C: [CH]=NO + Oc1[c]con1, 512

### ON=Cc1cscn1

- N-O: [OH] + [N]=Cc1cscn1, 266
- O-H: [O]N=Cc1cscn1 + [H], 346
- C-H: ON=Cc1cs[c]n1 + [H], 468
- C-C: [CH]=NO + [c]1cscn1, 479
- C-H: ON=Cc1[c]scn1 + [H], 497

### ON=Cc1n[nH]cc1F

- N-O: [OH] + [N]=Cc1n[nH]cc1F, 263
- O-H: [O]N=Cc1n[nH]cc1F + [H], 353
- N-H: ON=CC1=N[N]C=C1F + [H], 427
- C-H: ON=[C]c1n[nH]cc1F + [H], 444
- C-C: [CH]=NO + Fc1[c]n[nH]c1, 492
- C-H: ON=Cc1n[nH][c]c1F + [H], 508
- C-F: ON=Cc1[c]c[nH]n1 + [F], 528

### ON=Cc1nc(Cl)ns1

- N-O: [OH] + [N]=Cc1nc(Cl)ns1, 278
- O-H: [O]N=Cc1nc(Cl)ns1 + [H], 353
- C-Cl: ON=Cc1n[c]ns1 + [Cl], 402
- C-C: [CH]=NO + Clc1n[c]sn1, 479